Geometry and vibrations, computed (gas phase, Å, at the energy minimum):

C=C/C=C(\CCO)C(=O)CCl, C8H11ClO2

Vibrational wavenumbers, cm⁻¹: 35, 60, 66, 86, 120, 158, 159, 204, 219, 234, 314, 367, 407, 422, 459, 523, 615, 674, 695, 752, 807, 880, 921, 938, 948, 961, 976, 1016, 1032, 1096, 1099, 1146, 1207, 1220, 1262, 1281, 1304, 1322, 1330, 1359, 1411, 1446, 1462, 1481, 1487, 1530, 1635, 1684, 1712, 3019, 3062, 3078, 3105, 3125, 3148, 3168, 3180, 3206, 3246, 3862
Zero-point energy: 465 kJ/mol
Entropy at 298.15 K (vibrations below 60 cm^-1 counted as 60): 469.5 J/(mol K)
Rotational constants (GHz): 1.004, 0.692, 0.513

22
C8H11ClO2
C -2.04 -1.33 -1.55
C 0.24 0.43 -0.96
H 0.06 -0.00 -1.94
H 3.09 2.11 -1.85
H -1.96 -0.59 -2.34
C -1.77 -0.75 -0.17
C 1.43 1.24 -0.86
C -0.46 0.65 1.46
H 2.07 -1.09 2.36
H 0.22 0.01 3.39
H 1.94 1.11 -2.91
Cl -0.89 -2.64 -1.92
H 0.07 1.60 1.47
H 1.72 1.62 0.11
O 1.63 -0.36 1.92
C 0.28 -0.33 2.35
H -1.46 0.81 1.88
H -3.03 -1.77 -1.54
C 2.20 1.50 -1.93
C -0.61 0.14 0.05
H -0.18 -1.32 2.28
O -2.53 -1.04 0.73

C=C/C=C(\CCO)C(=O)SC, C8H12O2S

Vibrational wavenumbers, cm⁻¹: 30, 45, 84, 104, 124, 130, 133, 190, 216, 246, 290, 311, 382, 409, 453, 488, 541, 584, 676, 710, 722, 745, 844, 894, 930, 948, 974, 982, 989, 1017, 1025, 1087, 1121, 1158, 1223, 1264, 1275, 1326, 1341, 1356, 1380, 1389, 1459, 1467, 1472, 1479, 1487, 1530, 1632, 1681, 1683, 2998, 3053, 3066, 3070, 3106, 3150, 3155, 3166, 3170, 3186, 3248, 3713
Zero-point energy: 491 kJ/mol
Entropy at 298.15 K (vibrations below 60 cm^-1 counted as 60): 475.2 J/(mol K)
Rotational constants (GHz): 1.022, 0.711, 0.443

23
C8H12O2S
H -2.58 0.29 -0.35
H -0.62 3.96 1.24
S 1.06 2.40 0.53
H 3.14 -3.24 -1.15
H 1.02 -2.72 -0.08
C 2.82 -2.22 -1.01
C 0.05 -0.17 0.32
H 1.89 0.22 -0.61
H -0.36 4.04 -0.52
H -1.45 -1.89 -1.13
C 0.13 3.94 0.45
C 1.22 -0.55 -0.24
O -1.45 1.66 0.36
H -2.56 -2.42 0.13
H -0.51 -2.01 1.23
C -0.29 1.27 0.38
H 3.48 -1.44 -1.38
H 0.85 4.74 0.59
H -1.55 -0.66 1.65
O -2.94 -0.57 -0.58
C -1.00 -1.12 0.83
C 1.66 -1.92 -0.42
C -2.00 -1.57 -0.24